# Bond dissociation enthalpy by substituent, calculated (isolated molecules, 298.15 K, ±2 kJ/mol)

substituent	molecule	product	bond dissociation enthalpy (kJ/mol)
aminomethyl	NCc1nc2ccc(C3CC3)cc2[nH]1	NCc1nc2ccc(C3CC3)[c]c2[nH]1 + [H]	473
methoxycarbonyl	COC(=O)c1nc2ccc(C3CC3)cc2[nH]1	COC(=O)c1nc2ccc(C3CC3)[c]c2[nH]1 + [H]	475
cyclopropyl	c1cc2nc(C3CC3)[nH]c2cc1C1CC1	[c]1c(C2CC2)ccc2nc(C3CC3)[nH]c12 + [H]	475
methoxy	COc1nc2ccc(C3CC3)cc2[nH]1	COc1nc2ccc(C3CC3)[c]c2[nH]1 + [H]	474
acetamido	CC(=O)Nc1nc2ccc(C3CC3)cc2[nH]1	CC(=O)Nc1nc2ccc(C3CC3)[c]c2[nH]1 + [H]	475
trifluoromethyl	FC(F)(F)c1nc2ccc(C3CC3)cc2[nH]1	FC(F)(F)c1nc2ccc(C3CC3)[c]c2[nH]1 + [H]	476
H	c1nc2ccc(C3CC3)cc2[nH]1	[c]1c(C2CC2)ccc2nc[nH]c12 + [H]	473
methylthio	CSc1nc2ccc(C3CC3)cc2[nH]1	CSc1nc2ccc(C3CC3)[c]c2[nH]1 + [H]	473
dimethylamino	CN(C)c1nc2ccc(C3CC3)cc2[nH]1	CN(C)c1nc2ccc(C3CC3)[c]c2[nH]1 + [H]	472
fluoro	Fc1nc2ccc(C3CC3)cc2[nH]1	Fc1nc2ccc(C3CC3)[c]c2[nH]1 + [H]	475
mercapto	Sc1nc2ccc(C3CC3)cc2[nH]1	Sc1nc2ccc(C3CC3)[c]c2[nH]1 + [H]	474
hydroxymethyl	OCc1nc2ccc(C3CC3)cc2[nH]1	OCc1nc2ccc(C3CC3)[c]c2[nH]1 + [H]	474
isopropyl	CC(C)c1nc2ccc(C3CC3)cc2[nH]1	CC(C)c1nc2ccc(C3CC3)[c]c2[nH]1 + [H]	473
ethynyl	C#Cc1nc2ccc(C3CC3)cc2[nH]1	C#Cc1nc2ccc(C3CC3)[c]c2[nH]1 + [H]	475
vinyl	C=Cc1nc2ccc(C3CC3)cc2[nH]1	C=Cc1nc2ccc(C3CC3)[c]c2[nH]1 + [H]	474
methylsulfonyl	CS(=O)(=O)c1nc2ccc(C3CC3)cc2[nH]1	CS(=O)(=O)c1nc2ccc(C3CC3)[c]c2[nH]1 + [H]	476
bromo	Brc1nc2ccc(C3CC3)cc2[nH]1	Brc1nc2ccc(C3CC3)[c]c2[nH]1 + [H]	477
tert-butyl	CC(C)(C)c1nc2ccc(C3CC3)cc2[nH]1	CC(C)(C)c1nc2ccc(C3CC3)[c]c2[nH]1 + [H]	473
methyl	Cc1nc2ccc(C3CC3)cc2[nH]1	Cc1nc2ccc(C3CC3)[c]c2[nH]1 + [H]	473
carboxy	O=C(O)c1nc2ccc(C3CC3)cc2[nH]1	O=C(O)c1nc2ccc(C3CC3)[c]c2[nH]1 + [H]	477

substituent	molecule	product	bond dissociation enthalpy (kJ/mol)
dihydroxyboryl	O=C(CB(O)O)OP(=O)(O)O	O=C(CB(O)O)O[P](=O)O + [OH]	517
2-oxopropyl	CC(=O)CCC(=O)OP(=O)(O)O	CC(=O)CCC(=O)O[P](=O)O + [OH]	520
2-thienyl	O=C(Cc1cccs1)OP(=O)(O)O	O=C(Cc1cccs1)O[P](=O)O + [OH]	517
fluoro	O=C(CF)OP(=O)(O)O	O=C(CF)O[P](=O)O + [OH]	517
methyl	CCC(=O)OP(=O)(O)O	CCC(=O)O[P](=O)O + [OH]	516
nitro	O=C(C[N+](=O)[O-])OP(=O)(O)O	O=C(C[N+](=O)[O-])O[P](=O)O + [OH]	518
propargyl	C#CCCC(=O)OP(=O)(O)O	C#CCCC(=O)O[P](=O)O + [OH]	518
formyl	O=CCC(=O)OP(=O)(O)O	O=CCC(=O)O[P](=O)O + [OH]	523
4-fluorophenyl	O=C(Cc1ccc(F)cc1)OP(=O)(O)O	O=C(Cc1ccc(F)cc1)O[P](=O)O + [OH]	518
fluoromethyl	O=C(CCF)OP(=O)(O)O	O=C(CCF)O[P](=O)O + [OH]	518
benzyl	O=C(CCc1ccccc1)OP(=O)(O)O	O=C(CCc1ccccc1)O[P](=O)O + [OH]	523
methoxy	COCC(=O)OP(=O)(O)O	COCC(=O)O[P](=O)O + [OH]	516
cyclobutyl	O=C(CC1CCC1)OP(=O)(O)O	O=C(CC1CCC1)O[P](=O)O + [OH]	517
cyanomethyl	N#CCCC(=O)OP(=O)(O)O	N#CCCC(=O)O[P](=O)O + [OH]	520
ethynyl	C#CCC(=O)OP(=O)(O)O	C#CCC(=O)O[P](=O)O + [OH]	517
ethyl	CCCC(=O)OP(=O)(O)O	CCCC(=O)O[P](=O)O + [OH]	517
oxiranyl	O=C(CC1CO1)OP(=O)(O)O	O=C(CC1CO1)O[P](=O)O + [OH]	517
chloromethyl	O=C(CCCl)OP(=O)(O)O	O=C(CCCl)O[P](=O)O + [OH]	518
4-methoxyphenyl	COc1ccc(CC(=O)OP(=O)(O)O)cc1	COc1ccc(CC(=O)O[P](=O)O)cc1 + [OH]	514
isopropenyl	C=C(C)CC(=O)OP(=O)(O)O	C=C(C)CC(=O)O[P](=O)O + [OH]	517